Conformers (calculated, isolated molecules, atoms numbered as in the SMILES, hydrogens last, ±0.1 kcal/mol)

**C=C[C@H](OC(=O)CCF)B(O)O**

| conformer | shape | relative energy (kcal/mol) |
| --- | --- | --- |
| 1 | C1-C2-C3-O4 5°; C2-C3-O4-C5 167°; C3-O4-C5-O6 -4°; O4-C5-C7-C8 -106°; C5-C7-C8-F9 60° | 0.00 |
| 2 | C1-C2-C3-O4 -134°; C2-C3-O4-C5 174°; C3-O4-C5-O6 -4°; O4-C5-C7-C8 -105°; C5-C7-C8-F9 60° | 0.87 |
| 3 | C1-C2-C3-O4 -134°; C2-C3-O4-C5 144°; C3-O4-C5-O6 -4°; O4-C5-C7-C8 -106°; C5-C7-C8-F9 60° | 2.76 |

**C=C[C@H](OC(=O)CCF)C(=C)C**

| conformer | shape | relative energy (kcal/mol) |
| --- | --- | --- |
| 1 | C1-C2-C3-O4 2°; C2-C3-O4-C5 154°; C3-O4-C5-O6 -4°; O4-C5-C7-C8 -127°; C5-C7-C8-F9 66° | 0.00 |
| 2 | C1-C2-C3-O4 -117°; C2-C3-O4-C5 89°; C3-O4-C5-O6 3°; O4-C5-C7-C8 -143°; C5-C7-C8-F9 69° | 0.10 |
| 3 | C1-C2-C3-O4 0°; C2-C3-O4-C5 154°; C3-O4-C5-O6 -5°; O4-C5-C7-C8 -43°; C5-C7-C8-F9 -60° | 0.12 |
| 4 | C1-C2-C3-O4 5°; C2-C3-O4-C5 90°; C3-O4-C5-O6 1°; O4-C5-C7-C8 -145°; C5-C7-C8-F9 70° | 0.20 |
| 5 | C1-C2-C3-O4 -116°; C2-C3-O4-C5 88°; C3-O4-C5-O6 4°; O4-C5-C7-C8 -174°; C5-C7-C8-F9 -179° | 0.25 |

**C=C[C@H](OC(=O)CCF)c1ccc(Cl)cc1**

| conformer | shape | relative energy (kcal/mol) |
| --- | --- | --- |
| 1 | C1-C2-C3-O4 0°; C2-C3-O4-C5 154°; C3-O4-C5-O6 -2°; O4-C5-C7-C8 146°; C5-C7-C8-F9 -69° | 0.00 |
| 2 | C1-C2-C3-O4 0°; C2-C3-O4-C5 156°; C3-O4-C5-O6 -3°; O4-C5-C7-C8 180°; C5-C7-C8-F9 -180° | 0.12 |
| 3 | C1-C2-C3-O4 132°; C2-C3-O4-C5 157°; C3-O4-C5-O6 -1°; O4-C5-C7-C8 -145°; C5-C7-C8-F9 69° | 0.52 |
| 4 | C1-C2-C3-O4 130°; C2-C3-O4-C5 159°; C3-O4-C5-O6 -4°; O4-C5-C7-C8 -38°; C5-C7-C8-F9 -60° | 0.62 |
| 5 | C1-C2-C3-O4 -121°; C2-C3-O4-C5 160°; C3-O4-C5-O6 -2°; O4-C5-C7-C8 148°; C5-C7-C8-F9 -69° | 0.64 |

**C=C[C@H](OC(=O)CCF)c1cccs1**

| conformer | shape | relative energy (kcal/mol) |
| --- | --- | --- |
| 1 | C1-C2-C3-O4 2°; C2-C3-O4-C5 153°; C3-O4-C5-O6 -2°; O4-C5-C7-C8 -146°; C5-C7-C8-F9 70° | 0.00 |
| 2 | C1-C2-C3-O4 -1°; C2-C3-O4-C5 90°; C3-O4-C5-O6 2°; O4-C5-C7-C8 128°; C5-C7-C8-F9 -66° | 0.32 |
| 3 | C1-C2-C3-O4 -121°; C2-C3-O4-C5 154°; C3-O4-C5-O6 -3°; O4-C5-C7-C8 179°; C5-C7-C8-F9 -180° | 0.39 |
| 4 | C1-C2-C3-O4 -122°; C2-C3-O4-C5 153°; C3-O4-C5-O6 -2°; O4-C5-C7-C8 -149°; C5-C7-C8-F9 70° | 0.58 |
| 5 | C1-C2-C3-O4 136°; C2-C3-O4-C5 150°; C3-O4-C5-O6 -3°; O4-C5-C7-C8 40°; C5-C7-C8-F9 62° | 0.76 |

**C=C[C@H](OC(=O)CCN)C1CCC1**

| conformer | shape | relative energy (kcal/mol) |
| --- | --- | --- |
| 1 | C1-C2-C3-O4 -126°; C2-C3-O4-C5 140°; C3-O4-C5-O6 0°; O4-C5-C7-C8 177°; C5-C7-C8-N9 -66° | 0.00 |
| 2 | C1-C2-C3-O4 -125°; C2-C3-O4-C5 135°; C3-O4-C5-O6 0°; O4-C5-C7-C8 -175°; C5-C7-C8-N9 64° | 0.08 |
| 3 | C1-C2-C3-O4 5°; C2-C3-O4-C5 152°; C3-O4-C5-O6 -1°; O4-C5-C7-C8 -175°; C5-C7-C8-N9 65° | 0.92 |
| 4 | C1-C2-C3-O4 -127°; C2-C3-O4-C5 150°; C3-O4-C5-O6 -1°; O4-C5-C7-C8 -178°; C5-C7-C8-N9 66° | 1.25 |
| 5 | C1-C2-C3-O4 6°; C2-C3-O4-C5 153°; C3-O4-C5-O6 2°; O4-C5-C7-C8 -171°; C5-C7-C8-N9 64° | 1.65 |

**C=C[C@H](OC(=O)CCN)[S@](C)=O**

| conformer | shape | relative energy (kcal/mol) |
| --- | --- | --- |
| 1 | C1-C2-C3-O4 -4°; C2-C3-O4-C5 146°; C3-O4-C5-O6 -1°; O4-C5-C7-C8 -173°; C5-C7-C8-N9 63° | 0.00 |
| 2 | C1-C2-C3-O4 -163°; C2-C3-O4-C5 159°; C3-O4-C5-O6 -3°; O4-C5-C7-C8 -47°; C5-C7-C8-N9 -54° | 0.64 |
| 3 | C1-C2-C3-O4 7°; C2-C3-O4-C5 141°; C3-O4-C5-O6 -4°; O4-C5-C7-C8 -79°; C5-C7-C8-N9 72°; hydrogen bond N9-H···O12 2.24 Å | 0.78 |
| 4 | C1-C2-C3-O4 10°; C2-C3-O4-C5 136°; C3-O4-C5-O6 -13°; O4-C5-C7-C8 167°; C5-C7-C8-N9 -63° | 1.14 |
| 5 | C1-C2-C3-O4 -3°; C2-C3-O4-C5 104°; C3-O4-C5-O6 0°; O4-C5-C7-C8 79°; C5-C7-C8-N9 178° | 2.02 |